**Enthalpies of isomers (calculated, isolated molecules, 298.15 K)**

**C5H7FS (±0.17 kcal/mol)**

isomer	relative enthalpy (kcal/mol)
F/C=C(\S)C1CC1	0.0
F/C=C(/S)C1CC1	0.2

**C11H18O2 (±0.6 kcal/mol)**

isomer	relative enthalpy (kcal/mol)
CC(=O)[C@H]1C[C@H](C(C)C)CCC1=O	0.0
O=C1[C@H](CCO)CC[C@H]1C1CCC1	24.5
C=C[C@H](O/C=C/C(C)(C)C)C(C)=O	38.5

**C12H14N4O (±0.3 kcal/mol)**

isomer	relative enthalpy (kcal/mol)
CC(C)(C)c1cccc2nnc(/C=N/O)nc12	0.0
CC(C)(C)c1cccc2nnc(/C=N\O)nc12	0.2

**C20H34N2OS (±0.3 kcal/mol)**

isomer	relative enthalpy (kcal/mol)
CN(C)[C@H]1CCSC[C@H]1C#C[C@@H]1CC[C@]2(CO)CCC[C@@H](N)C[C@H]12	0.0
CN(C)[C@H]1CCSC[C@H]1C#C[C@H]1CC[C@]2(CO)CCC[C@H](N)C[C@H]12	0.3
CN(C)[C@H]1CCSC[C@H]1C#C[C@H]1CC[C@]2(CO)CCC[C@H](N)C[C@@H]12	1.4
CN(C)[C@H]1CCSC[C@H]1C#C[C@H]1CC[C@@]2(CO)CCC[C@@H](N)C[C@@H]12	2.8

**C11H18BNO6S (±0.3 kcal/mol)**

isomer	relative enthalpy (kcal/mol)
CC(C)[C@]1(C(=O)O)O[C@]2(B(O)O)C[C@@H](N)SC[C@]12C=O	0.0
CC(C)[C@]1(C(=O)O)O[C@]2(B(O)O)C[C@H](N)SC[C@@]12C=O	15.6
CC(C)[C@]1(C(=O)O)O[C@@]2(B(O)O)C[C@H](N)SC[C@@]21C=O	16.7

**C5H9BO3 (±0.19 kcal/mol)**

isomer	relative enthalpy (kcal/mol)
C/C(=C/B(O)O)[C@H]1CO1	0.0
C/C(=C\B(O)O)[C@H]1CO1	1.7

**C13H13N3O2S (±0.3 kcal/mol)**

isomer	relative enthalpy (kcal/mol)
CNc1cccc(/C=N/c2nscc2C(=O)OC)c1	0.0
CNc1cccc(/C=N\c2nscc2C(=O)OC)c1	3.5

**C4H7BO5 (±0.2 kcal/mol)**

isomer	relative enthalpy (kcal/mol)
O=C(/C=C\B(O)O)OCO	0.0
O=C(/C=C/B(O)O)OCO	2.8